Calculated isomers (gas phase, 298.15 K):

C6H11BN2O2 (±0.9 kJ/mol)

isomer: ΔH relative to the lowest isomer listed (kJ/mol)
- CN(/C=C/CC#N)CB(O)O: 0
- CN(/C=C\CC#N)CB(O)O: 32

C7H11NO2S (±0.9 kJ/mol)

- O=C(O)N1CS[C@H]2CCC[C@H]21: 0
- O=C(O)N1CS[C@H]2CCC[C@@H]21: 37

C2H4ClNS (±1 kJ/mol)

- NCC(=S)Cl: 0
- S/C=N/CCl: 3
- S[C@H]1N[C@@H]1Cl: 61

C7H9NO3S (±0.9 kJ/mol)

- CS[C@H]1C(=O)NC(=O)[C@@H]1[C@H]1CO1: 0
- CS[C@H]1C(=O)NC(=O)[C@@H]1[C@@H]1CO1: 2
- CS[C@H]1C(=O)NC(=O)[C@H]1[C@H]1CO1: 9
- CS[C@H]1C(=O)NC(=O)[C@H]1[C@@H]1CO1: 10

C6H8O3 (±0.8 kJ/mol)

- CC(=O)/C=C/CC(=O)O: 0
- CC(=O)/C=C\CC(=O)O: 2

C5H8F2O3S2 (±2 kJ/mol)

- CS(=O)(=O)CSC(=O)CC(F)F: 0
- CS(=O)(=O)COC(=S)CC(F)F: 71

C6H9BrO2 (±0.8 kJ/mol)

- C=C(CO)CO/C=C\Br: 0
- C=C(CO)CO/C=C/Br: 5

C5H6FNS (±1.5 kJ/mol)

- CCc1nc(F)cs1: 0
- CCc1csc(F)n1: 8